Geometry and vibrations, computed (isolated molecules, Å, at the energy minimum)

**O=C(Oc1ccc(Cl)cc1)[C@@H]1CCC[C@H]1Br, C12H12BrClO2**

Frequencies (harmonic, cm-1): 16, 18, 35, 45, 62, 120, 136, 163, 194, 228, 272, 308, 325, 353, 420, 423, 435, 512, 555, 633, 639, 676, 705, 706, 748, 763, 820, 827, 837, 858, 886, 916, 929, 952, 959, 974, 983, 1035, 1053, 1075, 1090, 1114, 1119, 1163, 1168, 1182, 1218, 1226, 1231, 1238, 1280, 1304, 1310, 1320, 1333, 1344, 1358, 1381, 1434, 1488, 1497, 1516, 1528, 1637, 1643, 1805, 3049, 3065, 3074, 3111, 3119, 3127, 3133, 3159, 3206, 3208, 3220, 3221
Zero-point energy: 570 kJ/mol
Entropy at 298.15 K (vibrations below 60 cm^-1 counted as 60): 526.8 J/(mol K)
Rotational constants (GHz): 1.298, 0.116, 0.112

28
O=C(Oc1ccc(Cl)cc1)[C@@H]1CCC[C@H]1Br C12H12BrClO2
O 1.083 -0.119 0.842
C 0.233 -0.541 0.109
O -0.010 -0.045 -1.135
C 0.762 1.038 -1.551
C 0.679 2.260 -0.901
C 1.418 3.333 -1.379
C 2.223 3.163 -2.499
Cl 3.150 4.500 -3.089
C 2.299 1.941 -3.151
C 1.560 0.866 -2.668
C -0.738 -1.653 0.413
C -2.121 -1.054 0.809
C -2.327 -1.404 2.295
C -0.927 -1.731 2.813
C -0.266 -2.432 1.641
Br -0.904 -4.281 1.512
H 0.053 2.369 -0.029
H 1.376 4.293 -0.888
H 2.929 1.831 -4.021
H 1.600 -0.098 -3.153
H -0.813 -2.281 -0.471
H -2.909 -1.462 0.181
H -2.119 0.025 0.658
H -2.965 -2.281 2.388
H -2.794 -0.591 2.847
H -0.363 -0.812 2.990
H -0.919 -2.324 3.724
H 0.812 -2.510 1.715

**O=C(Oc1ccc(NO)cn1)c1nnon1, C7H5N5O4**

Frequencies (harmonic, cm-1): 27, 32, 42, 59, 78, 136, 173, 206, 246, 308, 335, 389, 422, 429, 457, 499, 531, 605, 609, 644, 657, 683, 736, 746, 798, 828, 852, 894, 903, 934, 964, 977, 1031, 1040, 1056, 1084, 1136, 1182, 1246, 1262, 1313, 1324, 1353, 1396, 1410, 1483, 1501, 1518, 1559, 1644, 1646, 1832, 3165, 3219, 3237, 3521, 3822
Zero-point energy: 360 kJ/mol
Entropy at 298.15 K (vibrations below 60 cm^-1 counted as 60): 490.2 J/(mol K)
Rotational constants (GHz): 2.484, 0.199, 0.195

21
O=C(Oc1ccc(NO)cn1)c1nnon1 C7H5N5O4
O 1.552 -1.617 -1.245
C 0.804 -1.031 -1.967
O -0.074 -0.078 -1.609
C -0.209 0.130 -0.234
C 0.302 1.293 0.311
C 0.098 1.511 1.666
C -0.601 0.555 2.394
N -0.789 0.645 3.788
O -0.761 1.996 4.226
C -1.073 -0.575 1.725
N -0.882 -0.786 0.425
C 0.742 -1.259 -3.434
N 1.558 -2.166 -4.078
N 1.269 -2.132 -5.292
O 0.240 -1.180 -5.463
N -0.058 -0.657 -4.263
H 0.833 2.001 -0.306
H 0.460 2.404 2.149
H -1.702 0.292 4.045
H -0.080 1.988 4.903
H -1.627 -1.337 2.260

**O=C(Oc1ccc(OC2CCCC2)cc1)[C@@H]1CCC[C@@H]1NCO, C18H25NO4**

Frequencies (harmonic, cm-1): 4, 22, 29, 40, 44, 67, 85, 102, 117, 127, 133, 139, 172, 193, 196, 242, 265, 314, 330, 354, 385, 398, 428, 433, 458, 488, 524, 533, 547, 562, 570, 623, 630, 646, 692, 706, 718, 725, 769, 788, 799, 808, 819, 828, 858, 875, 882, 887, 897, 911, 918, 925, 945, 959, 961, 968, 992, 1013, 1016, 1028, 1029, 1033, 1040, 1059, 1078, 1103, 1113, 1120, 1134, 1150, 1179, 1204, 1205, 1206, 1225, 1226, 1231, 1244, 1252, 1261, 1276, 1284, 1286, 1310, 1313, 1320, 1324, 1325, 1329, 1347, 1349, 1350, 1354, 1366, 1376, 1387, 1393, 1406, 1451, 1458, 1482, 1485, 1490, 1496, 1498, 1515, 1517, 1519, 1532, 1545, 1641, 1660, 1767, 3032, 3038, 3043, 3043, 3050, 3055, 3060, 3061, 3067, 3073, 3099, 3102, 3106, 3113, 3117, 3120, 3121, 3124, 3129, 3195, 3199, 3213, 3223, 3532, 3729
Zero-point energy: 1087 kJ/mol
Entropy at 298.15 K (vibrations below 60 cm^-1 counted as 60): 640.8 J/(mol K)
Rotational constants (GHz): 0.581, 0.102, 0.095

48
O=C(Oc1ccc(OC2CCCC2)cc1)[C@@H]1CCC[C@@H]1NCO C18H25NO4
O 1.054 0.465 -2.120
C 1.493 -0.652 -1.986
O 0.957 -1.547 -1.122
C -0.159 -1.119 -0.394
C 0.014 -0.435 0.791
C -1.099 -0.053 1.540
C -2.377 -0.374 1.088
O -3.528 -0.073 1.741
C -3.439 0.698 2.944
C -3.094 2.170 2.638
C -4.421 2.950 2.758
C -5.511 1.875 2.754
C -4.847 0.733 3.518
C -2.533 -1.068 -0.115
C -1.426 -1.439 -0.858
C 2.709 -1.178 -2.694
C 2.911 -2.690 -2.618
C 3.635 -2.959 -1.278
C 4.157 -1.593 -0.799
C 3.999 -0.642 -1.986
N 4.063 0.742 -1.587
C 4.182 1.716 -2.637
O 3.199 1.659 -3.658
H 1.011 -0.192 1.132
H -0.952 0.495 2.457
H -2.727 0.216 3.617
H -2.677 2.237 1.634
H -2.339 2.550 3.326
H -4.543 3.682 1.962
H -4.449 3.489 3.705
H -6.441 2.213 3.207
H -5.726 1.554 1.735
H -5.342 -0.231 3.417
H -4.787 0.984 4.579
H -3.533 -1.305 -0.449
H -1.536 -1.974 -1.790
H 2.660 -0.792 -3.709
H 1.981 -3.245 -2.708
H 3.549 -2.982 -3.453
H 2.950 -3.387 -0.550
H 4.448 -3.670 -1.417
H 5.187 -1.618 -0.451
H 3.547 -1.219 0.027
H 4.810 -0.808 -2.700
H 3.311 0.980 -0.953
H 5.132 1.567 -3.147
H 4.187 2.699 -2.162
H 2.338 1.571 -3.230